# Calculated bonds broken and formed (gas phase, 298.15 K, bond dissociation enthalpies in kJ/mol, ±2 kJ/mol)

FC1CC1C(F)(F)F + C -> CF + FC(F)(F)C1CC1; broken F-C in FC1CC1C(F)(F)F 498.2, C-H in C 438.0; formed F-C in CF 461.5, C-H in FC(F)(F)C1CC1 459.7; ΔH 936.2 - 921.2 = 15.0 kJ/mol